**Bonds broken and formed (calculated, gas phase, 298.15 K, bond dissociation enthalpies in kcal/mol, machine-learned potential, ±0.6 kcal/mol)**

c1ccc(Cc2csc(C3CC3)n2)cc1 + OO (hydrogen peroxide) → OCc1csc(C2CC2)n1 + Oc1ccccc1 (phenol)
Broken: C-C in c1ccc(Cc2csc(C3CC3)n2)cc1 90.9, O-O in OO (hydrogen peroxide) 50.1
Formed: C-O in OCc1csc(C2CC2)n1 82.3, C-O in Oc1ccccc1 (phenol) 111.3
ΔH = 141.0 - 193.6 = -52.6 kcal/mol

O=C(C=CCO)C1CCC1 + CCl (chloromethane) → C (methane) + O=C(C=CCO)C1CC(Cl)C1
Broken: H-C in O=C(C=CCO)C1CCC1 100.2, C-Cl in CCl (chloromethane) 83.6
Formed: H-C in C (methane) 104.7, C-Cl in O=C(C=CCO)C1CC(Cl)C1 87.0
ΔH = 183.8 - 191.7 = -7.9 kcal/mol

CC(=O)NC1CC(C=O)C(=O)O1 + OO (hydrogen peroxide) → CC(=O)NC1CC(C(=O)O)C(=O)O1 + O (water)
Broken: C-H in CC(=O)NC1CC(C=O)C(=O)O1 92.8, O-O in OO (hydrogen peroxide) 50.1
Formed: C-O in CC(=O)NC1CC(C(=O)O)C(=O)O1 111.8, H-O in O (water) 118.6
ΔH = 142.9 - 230.4 = -87.5 kcal/mol